Computed reaction enthalpies from bond strengths (isolated molecules, 298.15 K, bond dissociation enthalpies in kcal/mol, from a machine-learned potential, ±0.6 kcal/mol):

CN(C)c1ccc(CO)nn1 + hydrogen peroxide, OO → CN(C)c1ccc(C(O)O)nn1 + water, O: ΔH -72.1 kcal/mol
  broken: C-H in CN(C)c1ccc(CO)nn1 80.1, O-O in hydrogen peroxide, OO 50.1
  formed: C-O in CN(C)c1ccc(C(O)O)nn1 83.7, H-O in water, O 118.6